**Bond dissociation enthalpy by substituent, computed (isolated molecules, 298.15 K, from a machine-learned potential, ±0.5 kcal/mol)**

{"substituent": "methoxycarbonyl", "molecule": "COC(=O)CCCCP(=O)(O)O", "product": "COC(=O)CC[CH]CP(=O)(O)O + [H]", "bond_dissociation_enthalpy_kcal_per_mol": 92.7}
{"substituent": "formyl", "molecule": "O=CCCCCP(=O)(O)O", "product": "O=CCC[CH]CP(=O)(O)O + [H]", "bond_dissociation_enthalpy_kcal_per_mol": 95.8}
{"substituent": "vinyl", "molecule": "C=CCCCCP(=O)(O)O", "product": "C=CCC[CH]CP(=O)(O)O + [H]", "bond_dissociation_enthalpy_kcal_per_mol": 95.9}
{"substituent": "fluoro", "molecule": "O=P(O)(O)CCCCF", "product": "O=P(O)(O)C[CH]CCF + [H]", "bond_dissociation_enthalpy_kcal_per_mol": 97.3}
{"substituent": "methyl", "molecule": "CCCCCP(=O)(O)O", "product": "CCC[CH]CP(=O)(O)O + [H]", "bond_dissociation_enthalpy_kcal_per_mol": 97.5}
{"substituent": "aminomethyl", "molecule": "NCCCCCP(=O)(O)O", "product": "NCCC[CH]CP(=O)(O)O + [H]", "bond_dissociation_enthalpy_kcal_per_mol": 98.1}
{"substituent": "cyclopropyl", "molecule": "O=P(O)(O)CCCCC1CC1", "product": "O=P(O)(O)C[CH]CCC1CC1 + [H]", "bond_dissociation_enthalpy_kcal_per_mol": 98.7}

{"substituent": "dimethylamino", "molecule": "CN(C)c1cccc(O)n1", "product": "CN(C)c1[c]ccc(O)n1 + [H]", "bond_dissociation_enthalpy_kcal_per_mol": 113.1}
{"substituent": "phenyl", "molecule": "Oc1cccc(-c2ccccc2)n1", "product": "Oc1cc[c]c(-c2ccccc2)n1 + [H]", "bond_dissociation_enthalpy_kcal_per_mol": 113.4}
{"substituent": "tert-butyl", "molecule": "CC(C)(C)c1cccc(O)n1", "product": "CC(C)(C)c1[c]ccc(O)n1 + [H]", "bond_dissociation_enthalpy_kcal_per_mol": 113.4}
{"substituent": "cyclopropyl", "molecule": "Oc1cccc(C2CC2)n1", "product": "Oc1cc[c]c(C2CC2)n1 + [H]", "bond_dissociation_enthalpy_kcal_per_mol": 113.8}
{"substituent": "ethyl", "molecule": "CCc1cccc(O)n1", "product": "CCc1[c]ccc(O)n1 + [H]", "bond_dissociation_enthalpy_kcal_per_mol": 114.4}
{"substituent": "isopropyl", "molecule": "CC(C)c1cccc(O)n1", "product": "CC(C)c1[c]ccc(O)n1 + [H]", "bond_dissociation_enthalpy_kcal_per_mol": 114.4}
{"substituent": "aminomethyl", "molecule": "NCc1cccc(O)n1", "product": "NCc1[c]ccc(O)n1 + [H]", "bond_dissociation_enthalpy_kcal_per_mol": 114.5}
{"substituent": "benzyl", "molecule": "Oc1cccc(Cc2ccccc2)n1", "product": "Oc1cc[c]c(Cc2ccccc2)n1 + [H]", "bond_dissociation_enthalpy_kcal_per_mol": 114.5}
{"substituent": "vinyl", "molecule": "C=Cc1cccc(O)n1", "product": "C=Cc1[c]ccc(O)n1 + [H]", "bond_dissociation_enthalpy_kcal_per_mol": 114.6}
{"substituent": "H", "molecule": "Oc1ccccn1 (2-hydroxypyridine)", "product": "Oc1cc[c]cn1 + [H]", "bond_dissociation_enthalpy_kcal_per_mol": 114.8}
{"substituent": "amino", "molecule": "Nc1cccc(O)n1", "product": "Nc1[c]ccc(O)n1 + [H]", "bond_dissociation_enthalpy_kcal_per_mol": 114.8}
{"substituent": "hydroxymethyl", "molecule": "OCc1cccc(O)n1", "product": "OCc1[c]ccc(O)n1 + [H]", "bond_dissociation_enthalpy_kcal_per_mol": 114.9}
{"substituent": "methylthio", "molecule": "CSc1cccc(O)n1", "product": "CSc1[c]ccc(O)n1 + [H]", "bond_dissociation_enthalpy_kcal_per_mol": 115.2}
{"substituent": "mercapto", "molecule": "Oc1cccc(S)n1", "product": "Oc1cc[c]c(S)n1 + [H]", "bond_dissociation_enthalpy_kcal_per_mol": 115.3}
{"substituent": "ethynyl", "molecule": "C#Cc1cccc(O)n1", "product": "C#Cc1[c]ccc(O)n1 + [H]", "bond_dissociation_enthalpy_kcal_per_mol": 115.5}
{"substituent": "acetamido", "molecule": "CC(=O)Nc1cccc(O)n1", "product": "CC(=O)Nc1[c]ccc(O)n1 + [H]", "bond_dissociation_enthalpy_kcal_per_mol": 115.6}
{"substituent": "trifluoromethyl", "molecule": "Oc1cccc(C(F)(F)F)n1", "product": "Oc1cc[c]c(C(F)(F)F)n1 + [H]", "bond_dissociation_enthalpy_kcal_per_mol": 115.9}
{"substituent": "bromo", "molecule": "Oc1cccc(Br)n1", "product": "Oc1cc[c]c(Br)n1 + [H]", "bond_dissociation_enthalpy_kcal_per_mol": 115.9}
{"substituent": "methoxycarbonyl", "molecule": "COC(=O)c1cccc(O)n1", "product": "COC(=O)c1[c]ccc(O)n1 + [H]", "bond_dissociation_enthalpy_kcal_per_mol": 116.1}
{"substituent": "chloro", "molecule": "Oc1cccc(Cl)n1", "product": "Oc1cc[c]c(Cl)n1 + [H]", "bond_dissociation_enthalpy_kcal_per_mol": 116.1}
{"substituent": "acetoxy", "molecule": "CC(=O)Oc1cccc(O)n1", "product": "CC(=O)Oc1[c]ccc(O)n1 + [H]", "bond_dissociation_enthalpy_kcal_per_mol": 116.1}
{"substituent": "cyano", "molecule": "N#Cc1cccc(O)n1", "product": "N#Cc1[c]ccc(O)n1 + [H]", "bond_dissociation_enthalpy_kcal_per_mol": 116.1}
{"substituent": "methoxy", "molecule": "COc1cccc(O)n1", "product": "COc1[c]ccc(O)n1 + [H]", "bond_dissociation_enthalpy_kcal_per_mol": 116.3}
{"substituent": "acetyl", "molecule": "CC(=O)c1cccc(O)n1", "product": "CC(=O)c1[c]ccc(O)n1 + [H]", "bond_dissociation_enthalpy_kcal_per_mol": 116.4}
{"substituent": "hydroxy", "molecule": "Oc1cccc(O)n1", "product": "Oc1[c]ccc(O)n1 + [H]", "bond_dissociation_enthalpy_kcal_per_mol": 116.5}
{"substituent": "formyl", "molecule": "O=Cc1cccc(O)n1", "product": "O=Cc1[c]ccc(O)n1 + [H]", "bond_dissociation_enthalpy_kcal_per_mol": 116.5}
{"substituent": "fluoro", "molecule": "Oc1cccc(F)n1", "product": "Oc1cc[c]c(F)n1 + [H]", "bond_dissociation_enthalpy_kcal_per_mol": 116.7}
{"substituent": "nitro", "molecule": "O=[N+]([O-])c1cccc(O)n1", "product": "O=[N+]([O-])c1[c]ccc(O)n1 + [H]", "bond_dissociation_enthalpy_kcal_per_mol": 116.8}
{"substituent": "carbamoyl", "molecule": "NC(=O)c1cccc(O)n1", "product": "NC(=O)c1[c]ccc(O)n1 + [H]", "bond_dissociation_enthalpy_kcal_per_mol": 116.9}
{"substituent": "carboxy", "molecule": "O=C(O)c1cccc(O)n1", "product": "O=C(O)c1[c]ccc(O)n1 + [H]", "bond_dissociation_enthalpy_kcal_per_mol": 117.2}
{"substituent": "methylsulfonyl", "molecule": "CS(=O)(=O)c1cccc(O)n1", "product": "CS(=O)(=O)c1[c]ccc(O)n1 + [H]", "bond_dissociation_enthalpy_kcal_per_mol": 117.3}

{"substituent": "phenyl", "molecule": "NC(C(=O)NCc1ccccc1)C1CC1", "product": "[NH2] + O=C([CH]C1CC1)NCc1ccccc1", "bond_dissociation_enthalpy_kcal_per_mol": 78.6}
{"substituent": "methylsulfonyl", "molecule": "CS(=O)(=O)CNC(=O)C(N)C1CC1", "product": "CS(=O)(=O)CNC(=O)[CH]C1CC1 + [NH2]", "bond_dissociation_enthalpy_kcal_per_mol": 78.7}
{"substituent": "dimethylamino", "molecule": "CN(C)CNC(=O)C(N)C1CC1", "product": "CN(C)CNC(=O)[CH]C1CC1 + [NH2]", "bond_dissociation_enthalpy_kcal_per_mol": 78.8}
{"substituent": "nitro", "molecule": "NC(C(=O)NC[N+](=O)[O-])C1CC1", "product": "[NH2] + O=C([CH]C1CC1)NC[N+](=O)[O-]", "bond_dissociation_enthalpy_kcal_per_mol": 78.8}
{"substituent": "aminomethyl", "molecule": "NCCNC(=O)C(N)C1CC1", "product": "NCCNC(=O)[CH]C1CC1 + [NH2]", "bond_dissociation_enthalpy_kcal_per_mol": 78.9}
{"substituent": "acetoxy", "molecule": "CC(=O)OCNC(=O)C(N)C1CC1", "product": "CC(=O)OCNC(=O)[CH]C1CC1 + [NH2]", "bond_dissociation_enthalpy_kcal_per_mol": 79.1}
{"substituent": "acetamido", "molecule": "CC(=O)NCNC(=O)C(N)C1CC1", "product": "CC(=O)NCNC(=O)[CH]C1CC1 + [NH2]", "bond_dissociation_enthalpy_kcal_per_mol": 79.1}
{"substituent": "acetyl", "molecule": "CC(=O)CNC(=O)C(N)C1CC1", "product": "CC(=O)CNC(=O)[CH]C1CC1 + [NH2]", "bond_dissociation_enthalpy_kcal_per_mol": 79.2}
{"substituent": "methoxycarbonyl", "molecule": "COC(=O)CNC(=O)C(N)C1CC1", "product": "COC(=O)CNC(=O)[CH]C1CC1 + [NH2]", "bond_dissociation_enthalpy_kcal_per_mol": 79.2}
{"substituent": "hydroxy", "molecule": "NC(C(=O)NCO)C1CC1", "product": "[NH2] + O=C([CH]C1CC1)NCO", "bond_dissociation_enthalpy_kcal_per_mol": 79.5}
{"substituent": "cyclopropyl", "molecule": "NC(C(=O)NCC1CC1)C1CC1", "product": "[NH2] + O=C([CH]C1CC1)NCC1CC1", "bond_dissociation_enthalpy_kcal_per_mol": 79.5}
{"substituent": "methylthio", "molecule": "CSCNC(=O)C(N)C1CC1", "product": "CSCNC(=O)[CH]C1CC1 + [NH2]", "bond_dissociation_enthalpy_kcal_per_mol": 79.7}
{"substituent": "chloro", "molecule": "NC(C(=O)NCCl)C1CC1", "product": "[NH2] + O=C([CH]C1CC1)NCCl", "bond_dissociation_enthalpy_kcal_per_mol": 79.7}
{"substituent": "mercapto", "molecule": "NC(C(=O)NCS)C1CC1", "product": "[NH2] + O=C([CH]C1CC1)NCS", "bond_dissociation_enthalpy_kcal_per_mol": 79.7}
{"substituent": "amino", "molecule": "NCNC(=O)C(N)C1CC1", "product": "NCNC(=O)[CH]C1CC1 + [NH2]", "bond_dissociation_enthalpy_kcal_per_mol": 79.9}
{"substituent": "methoxy", "molecule": "COCNC(=O)C(N)C1CC1", "product": "COCNC(=O)[CH]C1CC1 + [NH2]", "bond_dissociation_enthalpy_kcal_per_mol": 80.0}
{"substituent": "carbamoyl", "molecule": "NC(=O)CNC(=O)C(N)C1CC1", "product": "NC(=O)CNC(=O)[CH]C1CC1 + [NH2]", "bond_dissociation_enthalpy_kcal_per_mol": 80.0}
{"substituent": "H", "molecule": "CNC(=O)C(N)C1CC1", "product": "CNC(=O)[CH]C1CC1 + [NH2]", "bond_dissociation_enthalpy_kcal_per_mol": 80.1}
{"substituent": "methyl", "molecule": "CCNC(=O)C(N)C1CC1", "product": "CCNC(=O)[CH]C1CC1 + [NH2]", "bond_dissociation_enthalpy_kcal_per_mol": 80.1}
{"substituent": "benzyl", "molecule": "NC(C(=O)NCCc1ccccc1)C1CC1", "product": "[NH2] + O=C([CH]C1CC1)NCCc1ccccc1", "bond_dissociation_enthalpy_kcal_per_mol": 80.2}
{"substituent": "trifluoromethyl", "molecule": "NC(C(=O)NCC(F)(F)F)C1CC1", "product": "[NH2] + O=C([CH]C1CC1)NCC(F)(F)F", "bond_dissociation_enthalpy_kcal_per_mol": 80.2}
{"substituent": "cyano", "molecule": "N#CCNC(=O)C(N)C1CC1", "product": "N#CCNC(=O)[CH]C1CC1 + [NH2]", "bond_dissociation_enthalpy_kcal_per_mol": 80.3}
{"substituent": "ethyl", "molecule": "CCCNC(=O)C(N)C1CC1", "product": "CCCNC(=O)[CH]C1CC1 + [NH2]", "bond_dissociation_enthalpy_kcal_per_mol": 80.3}
{"substituent": "tert-butyl", "molecule": "CC(C)(C)CNC(=O)C(N)C1CC1", "product": "CC(C)(C)CNC(=O)[CH]C1CC1 + [NH2]", "bond_dissociation_enthalpy_kcal_per_mol": 80.5}
{"substituent": "vinyl", "molecule": "C=CCNC(=O)C(N)C1CC1", "product": "C=CCNC(=O)[CH]C1CC1 + [NH2]", "bond_dissociation_enthalpy_kcal_per_mol": 80.9}
{"substituent": "allyl", "molecule": "C=CCCNC(=O)C(N)C1CC1", "product": "C=CCCNC(=O)[CH]C1CC1 + [NH2]", "bond_dissociation_enthalpy_kcal_per_mol": 81.0}
{"substituent": "formyl", "molecule": "NC(C(=O)NCC=O)C1CC1", "product": "[NH2] + O=CCNC(=O)[CH]C1CC1", "bond_dissociation_enthalpy_kcal_per_mol": 81.0}
{"substituent": "phenoxy", "molecule": "NC(C(=O)NCOc1ccccc1)C1CC1", "product": "[NH2] + O=C([CH]C1CC1)NCOc1ccccc1", "bond_dissociation_enthalpy_kcal_per_mol": 81.1}
{"substituent": "carboxy", "molecule": "NC(C(=O)NCC(=O)O)C1CC1", "product": "[NH2] + O=C(O)CNC(=O)[CH]C1CC1", "bond_dissociation_enthalpy_kcal_per_mol": 81.1}
{"substituent": "fluoro", "molecule": "NC(C(=O)NCF)C1CC1", "product": "[NH2] + O=C([CH]C1CC1)NCF", "bond_dissociation_enthalpy_kcal_per_mol": 81.1}
{"substituent": "bromo", "molecule": "NC(C(=O)NCBr)C1CC1", "product": "[NH2] + O=C([CH]C1CC1)NCBr", "bond_dissociation_enthalpy_kcal_per_mol": 81.4}
{"substituent": "ethynyl", "molecule": "C#CCNC(=O)C(N)C1CC1", "product": "C#CCNC(=O)[CH]C1CC1 + [NH2]", "bond_dissociation_enthalpy_kcal_per_mol": 81.7}
{"substituent": "isopropyl", "molecule": "CC(C)CNC(=O)C(N)C1CC1", "product": "CC(C)CNC(=O)[CH]C1CC1 + [NH2]", "bond_dissociation_enthalpy_kcal_per_mol": 82.1}
{"substituent": "hydroxymethyl", "molecule": "NC(C(=O)NCCO)C1CC1", "product": "[NH2] + O=C([CH]C1CC1)NCCO", "bond_dissociation_enthalpy_kcal_per_mol": 82.2}